## Calculated reaction enthalpies from bond strengths (isolated molecules, 298.15 K, bond dissociation enthalpies in kcal/mol, ±0.6 kcal/mol)

COC(=O)c1ccc(CO)o1 + ClCl → Cl + COC(=O)c1ccc(C(O)Cl)o1
Broken: H-C in COC(=O)c1ccc(CO)o1 79.4, Cl-Cl in ClCl 57.8
Formed: H-Cl in Cl 103.0, C-Cl in COC(=O)c1ccc(C(O)Cl)o1 65.3
ΔH = 137.2 - 168.3 = -31.1 kcal/mol

COC(=O)c1ccc(Cc2ccccc2)o1 + N → COC(N)=O + c1ccc(Cc2ccco2)cc1
Broken: C-C in COC(=O)c1ccc(Cc2ccccc2)o1 114.2, N-H in N 107.2
Formed: C-N in COC(N)=O 104.2, C-H in c1ccc(Cc2ccco2)cc1 119.6
ΔH = 221.4 - 223.8 = -2.4 kcal/mol

COC(=O)c1ccc(Cl)o1 + CCl → COC(C)=O + Clc1ccc(Cl)o1
Broken: C-C in COC(=O)c1ccc(Cl)o1 114.4, C-Cl in CCl 83.6
Formed: C-C in COC(C)=O 94.5, C-Cl in Clc1ccc(Cl)o1 101.1
ΔH = 198.0 - 195.6 = 2.4 kcal/mol